Calculated bond strengths (gas phase, 298.15 K, some bonds left out, ±0.02 eV)

**CC(C)(C)CC=NCC1CC1**

bond  radicals formed                                bond dissociation enthalpy (eV)
C-H   CC(C)(C)CC=NCC1[CH]C1 + hydrogen atom, [H]     4.716
C-H   CC(C)(C)CC=NC[C]1CC1 + hydrogen atom, [H]      4.655
C-H   [CH2]C(C)(C)CC=NCC1CC1 + hydrogen atom, [H]    4.421
C-H   CC(C)(C)C[C]=NCC1CC1 + hydrogen atom, [H]      4.168
C-C   [CH2]C(C)(C)C + [CH]=NCC1CC1                   3.928
C-H   CC(C)(C)[CH]C=NCC1CC1 + hydrogen atom, [H]     3.872
C-C   [CH2]N=CCC(C)(C)C + [CH]1CC1                   3.791
C-C   methyl radical, [CH3] + C[C](C)CC=NCC1CC1      3.785
C-H   CC(C)(C)CC=N[CH]C1CC1 + hydrogen atom, [H]     3.625
C-C   tert-butyl radical, C[C](C)C + [CH2]C=NCC1CC1  3.298
C-N   CC(C)(C)CC=[N] + [CH2]C1CC1                    3.143

**methyl nitrate, CO[N+](=O)[O-]**

bond  radicals formed                          bond dissociation enthalpy (eV)
C-H   [CH2]O[N+](=O)[O-] + hydrogen atom, [H]  4.345
C-O   methyl radical, [CH3] + [O][N+](=O)[O-]  3.529
N-O   methoxy radical, C[O] + O=[N+][O-]       1.811

**CN(C)c1cccc(OCF)c1**

bond  radicals formed                              bond dissociation enthalpy (eV)
C-F   [CH2]Oc1cccc(N(C)C)c1 + fluorine atom, [F]   5.007
C-H   CN(C)c1cc[c]c(OCF)c1 + hydrogen atom, [H]    4.964
C-H   CN(C)c1c[c]cc(OCF)c1 + hydrogen atom, [H]    4.871
C-H   CN(C)c1[c]ccc(OCF)c1 + hydrogen atom, [H]    4.863
C-H   CN(C)c1[c]c(OCF)ccc1 + hydrogen atom, [H]    4.860
C-H   CN(C)c1cccc(O[CH]F)c1 + hydrogen atom, [H]   4.334
C-O   CN(C)c1c[c]ccc1 + [O]CF                      4.273
C-N   C[N]C + FCOc1c[c]ccc1                        4.115
C-H   [CH2]N(C)c1cccc(OCF)c1 + hydrogen atom, [H]  3.915
C-O   CN(C)c1cccc([O])c1 + [CH2]F                  3.168
C-N   methyl radical, [CH3] + C[N]c1cccc(OCF)c1    3.034

**BrC1CCCCC1Br**

bond  radicals formed                       bond dissociation enthalpy (eV)
C-H   BrC1C[CH]CCC1Br + hydrogen atom, [H]  4.315
C-H   BrC1[CH]CCCC1Br + hydrogen atom, [H]  4.173
C-H   Br[C]1CCCCC1Br + hydrogen atom, [H]   4.109
C-Br  bromine atom, [Br] + BrC1[CH]CCCC1    2.947

**CCc1nc(C=O)c[nH]1**

bond  radicals formed                               bond dissociation enthalpy (eV)
C-H   CCc1nc(C=O)[c][nH]1 + hydrogen atom, [H]      5.264
C-C   ethyl radical, [CH2]C + O=Cc1c[nH][c]n1       4.740
C-C   CCc1n[c]c[nH]1 + formyl radical, [CH]=O       4.570
C-H   [CH2]Cc1nc(C=O)c[nH]1 + hydrogen atom, [H]    4.387
N-H   CCC1=NC(C=O)=C[N]1 + hydrogen atom, [H]       4.139
C-H   CCc1nc([C]=O)c[nH]1 + hydrogen atom, [H]      3.979
C-H   C[CH]c1nc(C=O)c[nH]1 + hydrogen atom, [H]     3.815
C-C   methyl radical, [CH3] + [CH2]c1nc(C=O)c[nH]1  3.394

**O=C(CCc1ccccn1)c1nccc2ccccc12**

bond  radicals formed                                        bond dissociation enthalpy (eV)
C-H   O=C(CCc1cc[c]cn1)c1nccc2ccccc12 + hydrogen atom, [H]   4.931
C-H   O=C(CCc1ccccn1)c1nc[c]c2ccccc12 + hydrogen atom, [H]   4.918
C-H   O=C(CCc1ccccn1)c1nccc2ccc[c]c12 + hydrogen atom, [H]   4.916
C-H   O=C(CCc1ccccn1)c1nccc2[c]cccc12 + hydrogen atom, [H]   4.912
C-H   O=C(CCc1[c]cccn1)c1nccc2ccccc12 + hydrogen atom, [H]   4.893
C-H   O=C(CCc1ccccn1)c1nccc2cc[c]cc12 + hydrogen atom, [H]   4.886
C-H   O=C(CCc1ccccn1)c1nccc2c[c]ccc12 + hydrogen atom, [H]   4.880
C-H   O=C(CCc1c[c]ccn1)c1nccc2ccccc12 + hydrogen atom, [H]   4.853
C-H   O=C(CCc1ccccn1)c1n[c]cc2ccccc12 + hydrogen atom, [H]   4.720
C-H   O=C(CCc1ccc[c]n1)c1nccc2ccccc12 + hydrogen atom, [H]   4.679
C-C   [CH2]CC(=O)c1nccc2ccccc12 + [c]1ccccn1                 4.406
C-H   O=C([CH]Cc1ccccn1)c1nccc2ccccc12 + hydrogen atom, [H]  4.011
C-C   O=[C]CCc1ccccn1 + [c]1nccc2ccccc12                     3.967
C-C   O=[C]c1nccc2ccccc12 + [CH2]Cc1ccccn1                   3.866
C-H   O=C(C[CH]c1ccccn1)c1nccc2ccccc12 + hydrogen atom, [H]  3.835
C-C   [CH2]C(=O)c1nccc2ccccc12 + [CH2]c1ccccn1               3.243

**OB(O)Cc1cnno1**

bond  radicals formed                        bond dissociation enthalpy (eV)
B-O   hydroxyl radical, [OH] + O[B]Cc1cnno1  6.571
C-H   OB(O)Cc1[c]nno1 + hydrogen atom, [H]   5.299
O-H   [O]B(O)Cc1cnno1 + hydrogen atom, [H]   5.116
C-B   O[B]O + [CH2]c1cnno1                   4.124
C-H   OB(O)[CH]c1cnno1 + hydrogen atom, [H]  3.730

**FC(F)(F)C1CCCc2nsnc21**

bond  radicals formed                                bond dissociation enthalpy (eV)
C-F   fluorine atom, [F] + F[C](F)C1CCCc2nsnc21      5.482
C-H   FC(F)(F)C1[CH]CCc2nsnc21 + hydrogen atom, [H]  4.313
C-H   FC(F)(F)C1C[CH]Cc2nsnc21 + hydrogen atom, [H]  4.278
C-H   FC(F)(F)[C]1CCCc2nsnc21 + hydrogen atom, [H]   3.862
C-H   FC(F)(F)C1CC[CH]c2nsnc21 + hydrogen atom, [H]  3.806
C-C   F[C](F)F + [CH]1CCCc2nsnc21                    3.691